Calculated geometry and vibrations of c1cc2c(c3c1CN3)CCO2, C9H9NO (gas phase, Å, at the energy minimum):

20
c1cc2c(c3c1CN3)CCO2
H 0.247 2.207 -1.672
H 0.323 3.302 0.424
H 0.253 -3.510 -1.139
C -0.440 0.682 1.065
C -0.512 1.858 -0.975
C -0.620 2.780 0.250
H 1.292 -1.154 -2.428
H -1.428 3.502 0.189
C 0.238 -0.695 -0.688
N 0.529 -1.475 -1.846
H 0.218 -2.417 2.270
H -1.459 1.782 -1.511
H -0.551 -0.153 3.032
C 0.399 -1.738 0.220
C 0.854 -2.630 -0.922
H 1.912 -2.886 -0.912
O -0.876 1.936 1.390
C -0.175 0.559 -0.304
C -0.318 -0.342 1.995
C 0.111 -1.608 1.561

Vibrational wavenumbers, cm⁻¹: 118, 173, 184, 247, 288, 313, 473, 480, 506, 575, 592, 675, 702, 720, 742, 813, 844, 873, 921, 939, 967, 1006, 1016, 1031, 1036, 1085, 1126, 1132, 1201, 1216, 1232, 1250, 1264, 1268, 1312, 1334, 1383, 1409, 1473, 1490, 1495, 1503, 1528, 1659, 1692, 3044, 3049, 3066, 3108, 3127, 3138, 3194, 3214, 3533
Zero-point energy: 102.6 kcal/mol
Entropy at 298.15 K (vibrations below 60 cm^-1 counted as 60): 372.3 J/(mol K)
Rotational constants (GHz): 2.364, 0.980, 0.705